## Reaction energies, computed (isolated molecules, 298.15 K, machine-learned potential, ±0.03 eV)

| reaction | type | ΔH (eV) |
| --- | --- | --- |
| C=CCCC(C=C)CC#N + [H][H] → C=CCCC(CC)CC#N | hydrogenation of the C=C bond | -1.287 |
| C=CCCC(C=C)CC#N + C=CC=C → C=CCCC(CC#N)C1CC=CCC1 | Diels-Alder reaction with 1,3-butadiene | -1.621 |
| C=CCCC(C=C)CC#N + BrBr → C=CC(CC#N)CCC(Br)CBr | addition of bromine to the C=C bond | -1.248 |
| C=CCCC(C=C)CC#N + ClCl → C=CCCC(Cl)(C=C)CC#N + Cl | chlorination of a saturated carbon | -1.276 |
| C=CCCC(C=C)CC#N + O → C=CC(CC#N)CCC(C)O | addition of water to the C=C bond | -0.528 |
| C=CCCC(C=C)CC#N + C=CC=C → C=CC(CC#N)CCC1CC=CCC1 | Diels-Alder reaction with 1,3-butadiene | -1.689 |
| C=CCCC(C=C)CC#N + O → C=CCCC(CC#N)CCO | addition of water to the C=C bond | -0.345 |
| C=CCCC(C=C)CC#N + Br → C=CC(CC#N)CCCCBr | addition of hydrogen bromide to the C=C bond | -0.700 |
| C=CCCC(C=C)CC(=O)O + [H][H] → C=CCCC(CC)CC(=O)O | hydrogenation of the C=C bond | -1.289 |
| C=CCCC(C=C)CC(=O)O + O → C=CCCC(CCO)CC(=O)O | addition of water to the C=C bond | -0.436 |
| C=CCCC(C=C)CC(=O)O + BrBr → C=CCCC(CC(=O)O)C(Br)CBr | addition of bromine to the C=C bond | -1.175 |
| C=CCCC(C=C)CC(=O)O + [H][H] → C=CC(CCCC)CC(=O)O | hydrogenation of the C=C bond | -1.339 |
| C=CCCC(C=C)CC(=O)O + Br → C=CCCC(CC(=O)O)C(C)Br | addition of hydrogen bromide to the C=C bond | -0.771 |
| C=CCCC(C=C)CC(=O)O + C → C=C + C=CCCC(C)CC(=O)O | exchange of groups with methane | 0.179 |
| C=CCCC(C=C)CC(=O)O + ClCl → C=CC(Cl)CC(C=C)CC(=O)O + Cl | chlorination of a saturated carbon | -1.357 |
| C=CCCC(C=C)CC(=O)O + C=CC=C → C=CC(CCC1CC=CCC1)CC(=O)O | Diels-Alder reaction with 1,3-butadiene | -1.736 |
| C=CCCC(C=C)CC(C)=O + O → C=CC(CCCCO)CC(C)=O | addition of water to the C=C bond | -0.346 |
| C=CCCC(C=C)CC(C)=O + C → C=CCCC(C)C=C + CC(C)=O | exchange of groups with methane | 0.101 |
| C=CCCC(C=C)CC(C)=O + C=CC=C → C=CCCC(CC(C)=O)C1CC=CCC1 | Diels-Alder reaction with 1,3-butadiene | -1.604 |
| C=CCCC(C=C)CC(C)=O + CO → C=CCCC(C=C)CC(C)(O)OC | addition of methanol to the carbonyl group | -0.312 |
| C=CCCC(C=C)CC(C)=O + Br → C=CC(CCC(C)Br)CC(C)=O | addition of hydrogen bromide to the C=C bond | -0.856 |
| C=CCCC(C=C)CC(C)=O + BrBr → C=CCCC(CC(C)=O)C(Br)CBr | addition of bromine to the C=C bond | -1.225 |
| C=CCCC(C=C)CC(C)=O + CN → C=CCCC(C=C)CC(C)=NC + O | imine formation with methylamine | 0.022 |
| C=CCCC(C=C)CC(C)=O + NO → C=CCCC(C=C)CC(C)=NO + O | oxime formation | -0.461 |
| C=CCCC(C=C)CCO + O → C=CC(CCO)CCCCO | addition of water to the C=C bond | -0.338 |
| C=CCCC(C=C)CCO + C → C=CCCCC=C + CCCO | exchange of groups with methane | 0.176 |
| C=CCCC(C=C)CCO + Br → C=CCCC(CCO)CCBr | addition of hydrogen bromide to the C=C bond | -0.690 |
| C=CCCC(C=C)CCO + ClCl → C=CCCC(C=C)CC(O)Cl + Cl | chlorination of a saturated carbon | -1.520 |
| C=CCCC(C=C)CCO + [H][H] → C=CCCC(CC)CCO | hydrogenation of the C=C bond | -1.214 |
| C=CCCC(C=C)CCO + Cl → C=CC(CCO)CCCCCl | addition of hydrogen chloride to the C=C bond | -0.646 |
| C=CCCC(C=C)CCO + ClCl → C=CCC(Cl)C(C=C)CCO + Cl | chlorination of a saturated carbon | -1.329 |
| C=CCCC(C=C)CCO + C=CC=C → C=CC(CCO)CCC1CC=CCC1 | Diels-Alder reaction with 1,3-butadiene | -1.705 |
| C=CCCC(C=C)CCl + BrBr → C=CC(CCl)CCC(Br)CBr | addition of bromine to the C=C bond | -1.228 |
| C=CCCC(C=C)CCl + O → C=CC(CCl)CCC(C)O | addition of water to the C=C bond | -0.506 |
| C=CCCC(C=C)CCl + Cl → C=CCCC(CCl)CCCl | addition of hydrogen chloride to the C=C bond | -0.641 |
| C=CCCC(C=C)CCl + ClCl → C=CCCC(Cl)(C=C)CCl + Cl | chlorination of a saturated carbon | -1.300 |
| C=CCCC(C=C)CCl + O → C=CCCC(C=C)CO + Cl | exchange of chlorine for hydroxyl | 0.245 |
| C=CCCC(C=C)CCl + ClCl → C=CC(Cl)CC(C=C)CCl + Cl | chlorination of a saturated carbon | -1.337 |
| C=CCCC(C=C)CCl + C=CC=C → C=CC(CCl)CCC1CC=CCC1 | Diels-Alder reaction with 1,3-butadiene | -1.693 |
| C=CCCC(C=C)CCl + [H][H] → C=CCCC(CC)CCl | hydrogenation of the C=C bond | -1.304 |
| C=CCCC(C=C)CF + C → C=CC + C=CCCCCF | exchange of groups with methane | 0.173 |
| C=CCCC(C=C)CF + ClCl → C=CCC(Cl)C(C=C)CF + Cl | chlorination of a saturated carbon | -1.353 |
| C=CCCC(C=C)CF + C → C=CCCCC=C + CCF | exchange of groups with methane | 0.159 |
| C=CCCC(C=C)CF + Cl → C=CCCC(CF)C(C)Cl | addition of hydrogen chloride to the C=C bond | -0.688 |
| C=CCCC(C=C)CF + Cl → C=CCCC(CF)CCCl | addition of hydrogen chloride to the C=C bond | -0.561 |
| C=CCCC(C=C)CF + O → C=CCCC(CF)CCO | addition of water to the C=C bond | -0.292 |
| C=CCCC(C=C)CF + BrBr → C=CC(CF)CCC(Br)CBr | addition of bromine to the C=C bond | -1.266 |
| C=CCCC(C=C)CF + [H][H] → C=CCCC(CC)CF | hydrogenation of the C=C bond | -1.242 |
| C=CCCC(C=C)Cc1ccccc1 + [H][H] → C=CC(CCCC)Cc1ccccc1 | hydrogenation of the C=C bond | -1.293 |
| C=CCCC(C=C)Cc1ccccc1 + Br → C=CC(CCCCBr)Cc1ccccc1 | addition of hydrogen bromide to the C=C bond | -0.711 |
| C=CCCC(C=C)Cc1ccccc1 + O → C=CC(CCCCO)Cc1ccccc1 | addition of water to the C=C bond | -0.337 |
| C=CCCC(C=C)Cc1ccccc1 + C → C=C + C=CC(CCC)Cc1ccccc1 | exchange of groups with methane | 0.225 |
| C=CCCC(C=C)Cc1ccccc1 + O[N+](=O)[O-] → C=CCCC(C=C)Cc1ccc([N+](=O)[O-])cc1 + O | nitration of the aromatic ring with nitric acid | -1.342 |
| C=CCCC(C=C)Cc1ccccc1 + ClCl → C=CCCC(C=C)Cc1ccc(Cl)cc1 + Cl | chlorination of the aromatic ring | -1.295 |
| C=CCCC(C=C)Cc1ccccc1 + BrBr → C=CCCC(Cc1ccccc1)C(Br)CBr | addition of bromine to the C=C bond | -1.243 |
| C=CCCC(C=C)Cc1ccccc1 + ClCl → C=CCC(Cl)C(C=C)Cc1ccccc1 + Cl | chlorination of a saturated carbon | -1.347 |
| C=CCCC(C=C)NC(C)=O + Cl → C=CCCC(CCCl)NC(C)=O | addition of hydrogen chloride to the C=C bond | -0.671 |
| C=CCCC(C=C)NC(C)=O + BrBr → C=CC(CCC(Br)CBr)NC(C)=O | addition of bromine to the C=C bond | -1.279 |
| C=CCCC(C=C)NC(C)=O + [H][H] → C=CC(CCCC)NC(C)=O | hydrogenation of the C=C bond | -1.276 |
| C=CCCC(C=C)NC(C)=O + Br → C=CC(CCC(C)Br)NC(C)=O | addition of hydrogen bromide to the C=C bond | -0.847 |
| C=CCCC(C=C)NC(C)=O + ClCl → C=CC(Cl)CC(C=C)NC(C)=O + Cl | chlorination of a saturated carbon | -1.307 |
| C=CCCC(C=C)NC(C)=O + ClCl → C=CCCC(Cl)(C=C)NC(C)=O + Cl | chlorination of a saturated carbon | -1.225 |
| C=CCCC(C=C)NC(C)=O + C=CC=C → C=CC(CCC1CC=CCC1)NC(C)=O | Diels-Alder reaction with 1,3-butadiene | -1.689 |
| C=CCCC(C=C)NC(C)=O + O → C=CCCC(N)C=C + CC(=O)O | hydrolysis of the C(=O)-N bond | 0.227 |